Conformers (calculated, isolated molecules, atoms numbered as in the SMILES, hydrogens last, ±0.1 kcal/mol)

Cc1ccnc2c1[C@H](NC(=O)[C@H]1CC[C@@H]3CNCC[C@H]3C1)CC2:

conformer,shape,energy above the lowest (kcal/mol)
1,C7-C8-N9-C10 110°; C8-N9-C10-O11 -3°; N9-C10-C12-C13 120°; C10 on C12 equatorial; C16 on C15 equatorial; C19 on C20 equatorial; C14 on C15 equatorial; C21 on C20 equatorial,0.00
2,C7-C8-N9-C10 166°; C8-N9-C10-O11 -2°; N9-C10-C12-C13 123°; C10 on C12 equatorial; C16 on C15 equatorial; C19 on C20 equatorial; C14 on C15 equatorial; C21 on C20 equatorial,0.97
3,C7-C8-N9-C10 172°; C8-N9-C10-O11 -5°; N9-C10-C12-C13 140°; C10 on C12 equatorial; C16 on C15 equatorial; C19 on C20 equatorial; C14 on C15 equatorial; C21 on C20 equatorial,1.11
4,C7-C8-N9-C10 125°; C8-N9-C10-O11 4°; N9-C10-C12-C13 -10°; C10 on C12 equatorial; C16 on C15 equatorial; C19 on C20 equatorial; C14 on C15 equatorial; C21 on C20 equatorial,1.17
5,C7-C8-N9-C10 168°; C8-N9-C10-O11 0°; N9-C10-C12-C13 -84°; C10 on C12 equatorial; C16 on C15 equatorial; C19 on C20 equatorial; C14 on C15 equatorial; C21 on C20 equatorial,1.43

Cc1ccnc2c1[C@H](NC(=O)[C@H]1CC[C@@H]3CNCC[C@@H]3C1)CC2:

conformer,shape,energy above the lowest (kcal/mol)
1,C7-C8-N9-C10 111°; C8-N9-C10-O11 -2°; N9-C10-C12-C13 -4°; C10 on C12 equatorial; C16 on C15 equatorial; C19 on C20 axial; C14 on C15 axial; C21 on C20 equatorial,0.00
2,C7-C8-N9-C10 110°; C8-N9-C10-O11 -5°; N9-C10-C12-C13 -16°; C10 on C12 equatorial; C16 on C15 equatorial; C19 on C20 axial; C14 on C15 axial; C21 on C20 equatorial,0.06
3,C7-C8-N9-C10 108°; C8-N9-C10-O11 -1°; N9-C10-C12-C13 -155°; C10 on C12 equatorial; C16 on C15 equatorial; C19 on C20 axial; C14 on C15 axial; C21 on C20 equatorial,0.95
4,C7-C8-N9-C10 -52°; C8-N9-C10-O11 0°; N9-C10-C12-C13 -9°; C10 on C12 equatorial; C16 on C15 equatorial; C19 on C20 axial; C14 on C15 axial; C21 on C20 equatorial,2.78
5,C7-C8-N9-C10 153°; C8-N9-C10-O11 175°; N9-C10-C12-C13 153°; C10 on C12 equatorial; C16 on C15 equatorial; C19 on C20 axial; C14 on C15 axial; C21 on C20 equatorial,3.92

Cc1ccnc2c1[C@H](NC(=O)[C@@H]1CC[C@H]3CNCC[C@H]3C1)CC2:

conformer,shape,energy above the lowest (kcal/mol)
1,C7-C8-N9-C10 115°; C8-N9-C10-O11 -4°; N9-C10-C12-C13 -160°; C10 on C12 axial; C16 on C15 axial; C19 on C20 equatorial; C14 on C15 equatorial; C21 on C20 axial,0.00
2,C7-C8-N9-C10 137°; C8-N9-C10-O11 2°; N9-C10-C12-C13 60°; C10 on C12 equatorial; C16 on C15 equatorial; C19 on C20 axial; C14 on C15 axial; C21 on C20 equatorial,0.06
3,C7-C8-N9-C10 143°; C8-N9-C10-O11 -5°; N9-C10-C12-C13 -178°; C10 on C12 axial; C16 on C15 axial; C19 on C20 equatorial; C14 on C15 equatorial; C21 on C20 axial,0.35
4,C7-C8-N9-C10 -49°; C8-N9-C10-O11 171°; N9-C10-C12-C13 -116°; C10 on C12 equatorial; C16 on C15 equatorial; C19 on C20 axial; C14 on C15 axial; C21 on C20 equatorial,0.95
5,C7-C8-N9-C10 -61°; C8-N9-C10-O11 -7°; N9-C10-C12-C13 -58°; C10 on C12 axial; C16 on C15 axial; C19 on C20 equatorial; C14 on C15 equatorial; C21 on C20 axial,1.72